Proton affinities of CCOC(=O)C(N)C(C)C (computed, gas phase, 298.15 K, ±0.02 eV)

ion formed: atom, proton affinity (eV)
CCOC(=O)C([NH3+])C(C)C: N, 9.698
CCOC(=[OH+])C(N)C(C)C: O, 9.318